Proton affinities, calculated (gas phase, 298.15 K, ±2 kJ/mol)

CC(C)CN=CCc1ccccc1:

{"ion_formed": "CC(C)C[NH+]=CCc1ccccc1", "atom": "N", "proton_affinity_kj_per_mol": 973}

CC=NCC:

{"ion_formed": "CC=[NH+]CC", "atom": "N", "proton_affinity_kj_per_mol": 942}